Calculated geometry (gas phase, Å, at the energy minimum):

C#CC/C=C/[C@@H](O)[C@H]1CO1, C8H10O2:

20
C8H10O2
H 2.556 0.585 2.189
H -0.196 1.846 -2.528
C 0.321 -1.262 3.527
C -0.042 0.353 0.299
H -0.519 -0.465 0.826
H -1.633 0.835 -1.026
O -1.060 -0.473 -3.221
H -1.271 -2.484 -2.566
O 0.121 1.747 -1.627
C -0.367 -0.565 -1.970
H 1.403 1.853 0.336
H -0.136 -2.069 4.043
C 0.848 -0.342 2.955
C -0.556 0.632 -1.078
H 1.373 1.677 2.858
H 0.651 -0.931 -2.052
C 0.943 1.035 0.875
C 1.482 0.772 2.255
H -2.442 -1.280 -1.821
C -1.476 -1.463 -2.274

Rotational constants (GHz): 2.562, 0.636, 0.528

C#CC/C=C\[C@@H](O)[C@@H]1CO1, C8H10O2:

20
C8H10O2
H -0.419 0.659 4.290
H 1.503 -0.624 -2.661
O 2.668 0.211 -0.970
O 0.556 -0.473 -2.561
C 0.302 -0.491 -1.172
C 1.981 1.475 -1.032
H 2.399 2.242 -0.393
C -1.548 -1.128 1.214
H -0.776 -1.836 0.915
C -1.850 -0.157 0.102
H 1.683 1.776 -2.027
H -1.357 0.830 -1.676
C -1.054 0.099 -0.937
H 0.346 -1.520 -0.800
C -0.741 0.149 3.417
H 1.296 0.245 0.655
C 1.350 0.309 -0.426
H -2.442 -1.710 1.444
C -1.110 -0.439 2.431
H -2.783 0.383 0.188

Rotational constants (GHz): 2.097, 0.815, 0.653

C#CC/C=C\[C@@H](O)[SiH3], C6H10OSi:

18
C6H10OSi
C -0.684 -0.414 -1.183
H 1.827 0.738 1.885
H -1.832 0.503 3.994
O -1.355 0.625 -0.474
C -1.063 0.507 3.261
H -1.415 -1.119 -1.598
H 1.601 -1.559 1.201
H 0.895 -0.601 -3.424
H -1.679 0.270 0.359
H 0.655 1.301 0.701
Si 0.201 0.432 -2.629
C -0.175 0.522 2.446
H -0.770 1.141 -3.482
C 0.298 -1.205 -0.373
C 0.868 0.512 1.418
H 1.186 1.381 -2.079
H 0.485 -2.205 -0.749
C 0.955 -0.830 0.729

Rotational constants (GHz): 3.410, 0.922, 0.843